## Geometry and vibrations, computed (isolated molecules, Å, at the energy minimum)

### CP(C)[C@H]1CC[C@@H](CC#N)CC1, C10H18NP

Frequencies (harmonic, cm-1): 32, 47, 79, 112, 154, 195, 201, 207, 240, 243, 277, 290, 333, 348, 371, 414, 424, 463, 556, 587, 691, 720, 728, 797, 806, 826, 865, 876, 911, 913, 932, 949, 961, 964, 992, 1051, 1087, 1101, 1111, 1118, 1163, 1190, 1209, 1250, 1293, 1309, 1314, 1317, 1329, 1330, 1352, 1366, 1374, 1390, 1398, 1414, 1465, 1469, 1475, 1476, 1483, 1487, 1494, 1499, 1508, 2296, 2999, 3009, 3015, 3021, 3021, 3021, 3023, 3027, 3051, 3069, 3077, 3078, 3081, 3100, 3110, 3111, 3128, 3130
Zero-point energy: 692.0 kJ/mol
Entropy at 298.15 K (vibrations below 60 cm^-1 counted as 60): 482.1 J/(mol K)
Rotational constants (GHz): 1.749, 0.402, 0.370

30
CP(C)[C@H]1CC[C@@H](CC#N)CC1 C10H18NP
H -0.6309 1.2616 -2.2836
C -1.1293 0.6250 -1.5440
C 1.1004 0.2468 0.3955
C 1.8287 -2.0698 1.8178
H 1.5825 -1.4311 -0.8988
H -3.0932 -0.2442 -1.2994
H 0.3037 2.0768 1.2564
H -3.1124 1.3592 -2.0238
C 1.0129 0.1940 3.2077
H -1.6244 2.3053 -0.2827
H -1.6684 0.7449 0.5288
C 0.3149 1.5590 0.2962
P 0.4731 -0.8293 1.7790
H -0.9027 -1.3614 -0.7715
H 2.1436 0.4792 0.6371
H 2.8126 -1.5980 1.7731
C -0.3685 -0.6942 -1.4549
H 1.7529 -2.6412 2.7425
H 0.9440 -0.4074 4.1138
H 2.0413 0.5426 3.0926
H -0.3486 -1.1809 -2.4316
C 1.0567 -0.4770 -0.9548
H 1.7302 -2.7685 0.9891
C -2.6494 -0.1890 -3.3340
C -2.5746 0.4108 -2.0018
C -1.1127 1.3438 -0.1988
N -2.6726 -0.6596 -4.3899
H 0.8359 2.2179 -0.4057
H 1.5979 0.1313 -1.6866
H 0.3567 1.0535 3.3323

### CO/C=C(/O)Cc1ccc(C#N)cc1, C11H11NO2

Frequencies (harmonic, cm-1): 18, 26, 54, 67, 127, 134, 174, 181, 250, 258, 319, 366, 392, 407, 409, 447, 488, 547, 548, 554, 602, 655, 711, 763, 806, 826, 856, 863, 898, 954, 977, 993, 1024, 1042, 1124, 1162, 1169, 1184, 1199, 1218, 1226, 1232, 1257, 1298, 1321, 1331, 1352, 1430, 1446, 1474, 1486, 1501, 1514, 1547, 1614, 1660, 1750, 2279, 3015, 3062, 3082, 3123, 3127, 3152, 3183, 3188, 3208, 3210, 3830
Zero-point energy: 518.5 kJ/mol
Entropy at 298.15 K (vibrations below 60 cm^-1 counted as 60): 489.6 J/(mol K)
Rotational constants (GHz): 1.552, 0.317, 0.283

25
CO/C=C(/O)Cc1ccc(C#N)cc1 C11H11NO2
C 1.6513 1.3789 1.2130
C -1.8780 -0.8511 -2.5145
C 1.5582 0.9192 -0.0369
H 1.8605 2.4222 1.4356
C -0.5450 -0.7259 -2.1476
N -5.3538 -1.1573 -2.1997
H 3.3722 0.3937 2.9459
H 2.0820 0.0793 4.1336
H -0.8886 -0.6853 1.2177
C -0.1786 -0.6715 -0.8052
C 2.3909 0.7082 3.3048
H 2.4477 1.7465 3.6400
C -2.8609 -0.9235 -1.5279
H -3.2731 -0.9249 0.5797
C -1.1710 -0.7402 0.1744
H 0.2176 -0.6626 -2.9116
C -4.2399 -1.0533 -1.8995
O 1.6647 1.7218 -1.1421
H 1.9197 -0.7910 -1.2169
C 1.2633 -0.4996 -0.3963
O 1.4122 0.5622 2.2881
H 1.7338 2.6392 -0.8669
C -2.5050 -0.8681 -0.1778
H 1.4813 -1.1255 0.4663
H -2.1615 -0.8915 -3.5561

### CO/C=C(\O)Cc1ccc(C#N)cc1, C11H11NO2

Frequencies (harmonic, cm-1): 14, 30, 50, 74, 112, 141, 165, 172, 245, 286, 302, 384, 395, 406, 436, 486, 508, 549, 554, 581, 656, 669, 710, 756, 774, 832, 852, 871, 924, 941, 974, 988, 1022, 1042, 1125, 1159, 1184, 1186, 1199, 1200, 1218, 1232, 1257, 1318, 1325, 1347, 1371, 1411, 1444, 1475, 1485, 1502, 1515, 1547, 1614, 1660, 1759, 2280, 3022, 3049, 3090, 3109, 3155, 3181, 3190, 3193, 3209, 3211, 3773
Zero-point energy: 519.8 kJ/mol
Entropy at 298.15 K (vibrations below 60 cm^-1 counted as 60): 488.1 J/(mol K)
Rotational constants (GHz): 1.855, 0.272, 0.264

25
CO/C=C(\O)Cc1ccc(C#N)cc1 C11H11NO2
H -1.5103 4.0080 -3.2480
H 1.0234 -0.2003 3.7186
H 1.6705 0.5469 1.4531
C 1.0469 -0.3290 1.5734
C 0.6848 -0.7408 2.8469
H -1.1934 -3.4413 2.0091
H 1.9348 -0.0073 -0.9002
C -0.6054 3.4487 -3.0343
C 0.9877 -0.5442 -0.9354
H -1.8462 0.4041 -2.0894
O -1.2341 -0.2699 -1.7717
C -0.5050 -2.2994 4.3152
H 0.1281 4.1102 -2.5696
N -0.8114 -2.6473 5.3767
C 0.6163 -1.0263 0.4457
C -0.5655 -2.5719 1.8804
H -0.5403 -2.6885 -0.2570
O -0.9662 2.4039 -2.1458
H 1.1112 -1.4001 -1.6014
H -0.1912 3.0468 -3.9599
C -0.1256 -1.8665 3.0016
C -0.0537 0.3575 -1.5077
H 1.0302 2.1894 -1.5012
C -0.1930 -2.1491 0.6132
C 0.1074 1.6664 -1.7121

### O=C(Cc1ccc([N+](=O)[O-])cc1)C(=O)C[N+](=O)[O-], C10H8N2O6

Frequencies (harmonic, cm-1): 17, 28, 35, 45, 57, 64, 88, 119, 139, 189, 239, 285, 319, 344, 376, 398, 416, 442, 494, 509, 529, 573, 585, 629, 640, 683, 708, 730, 768, 777, 832, 851, 871, 878, 940, 954, 978, 987, 997, 1036, 1073, 1123, 1134, 1179, 1199, 1220, 1233, 1301, 1314, 1334, 1341, 1350, 1386, 1405, 1450, 1452, 1471, 1535, 1588, 1618, 1649, 1657, 1768, 1783, 3076, 3111, 3141, 3183, 3188, 3195, 3236, 3236
Zero-point energy: 475.4 kJ/mol
Entropy at 298.15 K (vibrations below 60 cm^-1 counted as 60): 547.1 J/(mol K)
Rotational constants (GHz): 0.740, 0.246, 0.224

26
O=C(Cc1ccc([N+](=O)[O-])cc1)C(=O)C[N+](=O)[O-] C10H8N2O6
C -0.2633 -0.9674 -1.9102
C 0.8509 0.0284 -2.0951
O 1.6762 1.3490 0.3362
O -0.6408 1.8986 -2.1668
C 1.6351 2.4551 -1.6901
C -1.7638 -0.3734 0.0328
H 0.5517 -2.2339 2.5104
O 3.4761 2.4025 -0.2783
O 1.9998 -0.2523 -2.3434
H -2.4061 0.1583 -0.6554
H 1.2546 3.4563 -1.5117
H -1.1243 -0.6503 -2.4966
C -0.6282 -1.0238 -0.4450
C -0.0827 -1.7247 1.8026
H 2.3713 2.4543 -2.4877
C -2.0729 -0.3961 1.3862
C 0.2102 -1.6922 0.4477
N -1.5448 -1.1036 3.6784
C 0.4826 1.5106 -1.9682
N 2.3341 2.0271 -0.4440
O -2.5515 -0.5156 4.0446
O -0.7861 -1.7152 4.4153
H 1.1021 -2.1824 0.0812
C -1.2240 -1.0740 2.2452
H -2.9486 0.0965 1.7775
H 0.0926 -1.9317 -2.2657

### C=C[C@@H](OC/C=C/c1ccc(F)cc1)C(=C)C, C15H17FO

Frequencies (harmonic, cm-1): 15, 19, 31, 51, 76, 95, 103, 150, 158, 169, 206, 227, 236, 291, 354, 362, 384, 407, 421, 429, 473, 501, 518, 561, 583, 641, 647, 675, 713, 740, 796, 812, 826, 851, 859, 881, 926, 935, 949, 954, 958, 975, 991, 1005, 1015, 1025, 1033, 1039, 1060, 1077, 1112, 1137, 1160, 1178, 1223, 1268, 1289, 1301, 1307, 1318, 1321, 1325, 1328, 1346, 1371, 1412, 1413, 1445, 1446, 1456, 1482, 1496, 1502, 1552, 1637, 1656, 1691, 1703, 1711, 2999, 3004, 3039, 3063, 3104, 3133, 3138, 3149, 3154, 3155, 3167, 3182, 3192, 3215, 3216, 3227, 3254
Zero-point energy: 736.8 kJ/mol
Entropy at 298.15 K (vibrations below 60 cm^-1 counted as 60): 557.7 J/(mol K)
Rotational constants (GHz): 1.114, 0.174, 0.164

34
C=C[C@@H](OC/C=C/c1ccc(F)cc1)C(=C)C C15H17FO
C -2.6802 -2.4310 1.2123
C 0.9411 3.7155 -3.7046
H -0.0818 -2.5464 -0.2793
F 0.9740 4.7335 -4.5812
C 1.1968 2.8985 -1.4844
H -1.1907 -0.4355 0.7361
H -3.0453 -1.7341 0.4693
C 1.2433 3.9610 -2.3798
H 0.2696 0.4246 -3.5999
H -0.8558 -2.6549 3.8374
H 0.6932 -1.1510 -2.1719
H -1.6140 -4.0229 3.0036
C -1.5302 -2.2155 1.8538
C -0.7171 -0.9701 1.5684
H -3.2863 -3.3024 1.4199
H 0.3641 0.9842 4.2473
C 0.8365 0.5292 -0.9038
H 0.9143 0.8419 0.1321
C 0.5949 2.4539 -4.1589
H 0.0228 -3.4925 2.5765
C -0.6872 -0.0586 2.7594
H 1.5052 4.9594 -2.0633
C -0.9698 -3.1560 2.8756
H -1.6610 0.2788 3.0950
C 0.4182 0.3254 3.3929
C 0.7278 -1.8334 -0.0846
H 1.4298 3.0723 -0.4423
C 0.8615 1.6071 -1.8994
O 0.6185 -1.3063 1.2201
H 1.6629 -2.3962 -0.1075
C 0.5557 1.4067 -3.2505
H 0.3555 2.3088 -5.2018
H 1.3901 -0.0143 3.0671
C 0.7435 -0.7797 -1.1537

### C=C[C@@H](OC/C=C\c1ccc(F)cc1)C(=C)C, C15H17FO

Frequencies (harmonic, cm-1): 8, 24, 47, 59, 82, 86, 113, 156, 169, 180, 204, 233, 264, 325, 343, 367, 404, 416, 425, 428, 473, 498, 546, 566, 599, 628, 654, 675, 713, 740, 758, 778, 833, 849, 850, 866, 930, 937, 948, 962, 976, 981, 986, 1006, 1016, 1031, 1034, 1040, 1073, 1086, 1098, 1113, 1148, 1177, 1211, 1256, 1266, 1301, 1311, 1318, 1320, 1326, 1330, 1369, 1387, 1411, 1430, 1446, 1452, 1456, 1482, 1502, 1503, 1551, 1634, 1656, 1692, 1694, 1702, 2992, 3037, 3049, 3099, 3102, 3130, 3134, 3142, 3153, 3166, 3166, 3181, 3195, 3216, 3216, 3223, 3255
Zero-point energy: 737.9 kJ/mol
Entropy at 298.15 K (vibrations below 60 cm^-1 counted as 60): 551.6 J/(mol K)
Rotational constants (GHz): 0.825, 0.268, 0.236

34
C=C[C@@H](OC/C=C\c1ccc(F)cc1)C(=C)C C15H17FO
C 0.3497 -3.0275 -3.0734
C -1.7382 -0.7791 -0.3166
H 1.6183 -2.9440 1.5992
H -0.6950 -3.2409 -2.9044
F 1.2410 3.4538 3.6024
H 1.7030 4.1769 1.1697
H -2.5402 0.2651 -2.0587
H -2.1262 1.1128 1.7987
C 0.9894 -2.1222 -2.3376
C -2.0356 0.4520 -1.1176
C 0.8710 3.4984 1.2847
C -0.9411 2.1727 0.3559
H 2.2455 -0.6208 1.6100
H -1.1988 -0.5445 0.6022
C -1.2731 1.7588 1.6481
H -1.8826 2.4723 -1.5799
C 1.1227 -2.9145 0.6311
H 1.6559 0.5076 0.2683
O -0.9925 -1.7052 -1.0983
H 0.1030 -3.2836 0.7429
H 0.3810 3.4117 -0.7951
H 1.6328 -3.5994 -0.0471
C 1.1140 -1.5233 0.0752
C 1.7042 -0.4917 0.6821
C 0.3703 -1.3237 -1.2295
H 2.0395 -1.9152 -2.5103
H 0.8635 -3.5641 -3.8574
H -2.6609 -1.2968 -0.0547
C 0.5256 3.0405 2.5437
H -0.7910 1.8731 3.7525
C -0.5406 2.1859 2.7498
C -1.6678 1.7095 -0.8392
H 0.4292 -0.2601 -1.4941
C 0.1241 3.0654 0.1974